Geometry, calculated (gas phase, Å, at the energy minimum)

42
C12H22N2O3S3
H 0.943 0.110 -2.590
H -2.117 3.588 -3.195
S -0.940 3.053 -1.168
H 0.311 -1.986 4.043
O -1.306 0.399 -4.258
S 2.873 0.056 -0.553
H 1.394 -2.067 0.804
S -1.315 -0.150 -2.937
H -0.749 -2.019 -3.998
C -2.265 -0.246 1.918
H 1.423 -0.654 4.368
C -2.401 3.211 -2.215
H -0.097 0.582 3.085
N -0.920 -1.742 -3.042
C 0.149 2.055 -2.213
H 1.162 2.363 -1.952
H -0.856 0.384 -0.168
H 2.086 0.545 2.141
C -0.986 -1.038 2.004
H -1.600 -2.322 -2.575
H -2.699 -0.199 2.920
C 3.328 -1.156 0.750
H -3.041 3.942 -1.726
H 1.897 -2.939 2.824
C 0.223 -0.338 2.596
C 1.364 -0.074 1.596
H -0.012 2.332 -3.254
O -2.480 -0.060 -2.110
C 0.068 0.029 -0.623
H -2.079 0.779 1.599
O -0.931 -2.202 1.661
C 0.084 0.531 -2.059
H 0.052 -1.060 -0.631
C 0.980 -1.263 3.579
H 1.225 1.614 0.259
C 1.247 0.526 0.202
H 3.768 -2.026 0.268
N 2.055 -1.943 2.817
H -2.928 2.268 -2.307
H 4.043 -0.716 1.442
H -2.965 -0.732 1.246
C 2.013 -1.437 1.450

Structure: CSC[C@@H](C[C@@H]1SC[C@H]2NC[C@H](C(C)=O)[C@H]12)S(N)(=O)=O

41
C12H18ClN7OS2
H 4.644 4.143 0.307
C 2.673 2.499 -1.647
S -1.149 -0.166 -1.791
O -2.730 -4.300 0.132
C 3.771 4.855 -1.535
N 2.953 4.581 -2.553
N -1.694 -3.438 0.389
H 0.707 0.116 2.270
C -1.702 0.099 -0.093
C -1.482 -1.746 3.614
S -1.978 -0.410 2.512
H 3.159 0.182 -0.394
C 4.007 3.918 -0.539
H -1.164 0.981 0.239
N 2.393 3.393 -2.620
C -2.221 -2.259 0.566
H -1.829 -2.709 3.244
H -1.964 -1.542 4.568
C 0.091 -1.439 0.921
H -2.617 -2.065 -2.196
C 1.069 -0.353 1.354
H 1.643 1.514 0.799
H 0.206 -2.293 1.589
H -3.481 -0.507 -2.300
N 1.237 0.699 0.353
N 3.448 2.718 -0.571
C -3.640 -2.410 0.417
H -2.392 -1.014 -3.599
N -3.930 -3.648 0.152
H 2.024 -0.841 1.595
H -0.404 -1.768 3.758
H 4.214 5.838 -1.526
Cl -4.867 -1.244 0.526
H 0.348 -1.809 -0.072
N 2.118 1.272 -1.801
H -2.769 0.319 -0.104
H 1.778 -0.634 -1.146
C 2.126 0.309 -0.733
C -1.394 -1.048 0.891
C -2.553 -1.031 -2.523
H 1.352 1.239 -2.454

Structure: CSC[C@@](CCNCNc1nccnn1)(SC)c1nonc1Cl

35
C7H14BFN6O5S
H -2.370 2.381 3.056
C -0.292 2.245 1.271
N -0.694 -0.872 -0.368
S 0.628 3.403 -1.063
N -2.612 2.687 2.123
H -1.759 3.568 0.449
H 2.994 3.088 -1.377
O 1.328 -4.783 -1.066
N -2.476 -3.079 -0.621
O 0.841 -0.192 1.209
H 0.954 -2.101 0.903
H 2.623 4.739 -0.816
H -1.397 -0.473 -0.969
C -1.266 -2.987 -1.275
F 0.628 -1.868 -1.968
H 1.257 3.707 1.239
N -1.208 -3.792 -2.289
C 0.944 2.855 0.632
H 0.824 -4.476 -1.822
N 0.645 -2.731 0.175
O -0.803 1.165 0.457
H 1.751 2.124 0.625
B 1.377 -3.959 0.017
O 2.165 -4.302 1.076
H -2.972 1.881 1.631
H -0.012 1.828 2.240
C 2.303 3.924 -1.462
C -0.112 0.020 0.496
C -1.450 3.216 1.433
N -3.162 -3.934 -1.230
C -0.129 -2.101 -0.805
H -1.080 4.086 1.978
H 2.641 -5.115 0.907
H 2.292 4.272 -2.492
O -2.403 -4.424 -2.290

Structure: CSC[C@@H](CN)OC(=O)N[C@@](F)(NB(O)O)c1nnon1

35
C7H14BFN6O5S
O -0.137 -2.879 -2.790
H 3.974 1.810 0.200
O -5.069 0.562 -2.872
C 0.034 0.118 0.140
H -2.336 -0.091 -4.411
C 1.915 1.306 2.211
C 1.365 -0.104 2.069
C -0.965 -1.001 -2.388
H -0.672 -0.164 3.917
F -0.996 1.298 -2.283
H 0.868 -1.848 3.179
N -0.218 -2.186 -3.983
H -1.977 -0.128 0.332
N 0.275 -0.088 4.260
S 3.688 1.308 2.537
C -1.584 0.193 -1.688
N -0.626 -2.101 -1.795
O 1.002 0.189 -0.571
B -3.749 0.271 -3.057
N -1.270 0.212 -0.297
N -0.713 -1.057 -3.740
H 1.731 1.877 1.302
O -3.281 0.050 -4.309
H -3.439 0.691 -1.062
H 3.933 0.057 0.473
H 1.431 1.801 3.051
H 1.999 -0.693 1.410
H -5.540 0.600 -3.705
N -2.985 0.219 -1.829
C 1.186 -0.822 3.390
C 4.288 1.007 0.863
O 0.042 -0.047 1.469
H 5.373 0.987 0.917
H 0.288 -0.476 5.192
H 2.165 -0.867 3.864

Structure: CSC[C@@H](CN)OC(=O)N[C@](F)(NB(O)O)c1nnon1

37
C11H17ClN2O4S2
C -0.256 -0.536 0.012
H -2.840 1.365 -1.795
H -2.264 0.463 1.273
C 2.417 0.804 -1.372
O -1.865 -0.204 1.855
C 0.648 0.608 0.511
H -0.249 -1.074 -2.769
C -2.196 -1.938 0.187
C -1.201 -1.161 1.059
C -0.788 -0.145 -2.570
C 2.519 -0.427 4.065
O -3.446 -2.039 0.749
H 3.080 -1.245 3.616
C 1.667 0.208 1.589
H -1.647 0.267 -4.373
S -2.043 1.448 -0.718
H -2.497 -0.796 -3.467
N -1.946 0.051 -3.434
C -1.270 -0.195 -1.120
H -0.018 1.352 0.953
H -1.855 -2.945 -0.035
H 2.339 1.056 1.721
C 1.205 2.587 -1.127
H 0.484 3.326 -0.820
N 2.030 2.867 -2.099
O 2.810 1.726 -2.262
S 0.955 -0.174 3.210
H 2.283 -0.682 5.094
H -0.106 0.692 -2.702
Cl 0.774 -1.913 -0.549
H -3.551 -1.294 1.354
O -2.229 -1.225 -1.063
H 3.118 0.482 4.052
H 2.948 -0.130 -1.400
C 1.390 1.271 -0.615
H 2.260 -0.640 1.246
H -0.664 -1.810 1.742

Structure: CSC[C@@H](c1cnoc1)[C@@]1(Cl)[C@@H](O)[C@@H](O)O[C@]1(S)CN

50
C16H26F2N2O2SSi
H -1.533 -0.577 -1.210
C 1.766 -2.414 1.423
H 2.461 2.305 -0.046
C 1.779 2.554 -0.859
C -0.150 0.258 0.077
H 1.460 -4.883 -1.994
C -2.117 -0.089 1.490
H -3.867 3.936 -0.594
H -1.040 2.406 -2.469
H -1.063 0.734 -3.040
C -1.787 2.180 0.392
H 2.376 2.890 -1.710
H 0.163 1.844 -3.623
Si 0.776 1.068 -1.373
O 0.850 -4.548 -1.328
C -3.449 4.332 0.329
C 3.134 -2.314 1.169
N -0.939 -0.869 -0.443
H -2.650 -1.831 0.249
C -1.769 -1.323 0.655
H -2.579 4.947 0.109
H -2.065 -0.331 2.550
H -4.199 4.941 0.827
H 0.648 -0.187 0.679
C 1.603 -3.794 -0.492
H 2.505 0.098 -2.857
H -0.697 -4.199 1.438
H 1.165 3.391 -0.529
C -0.412 1.558 -2.740
H -1.051 2.926 0.091
O -1.063 -2.209 1.496
C 3.648 -2.976 0.070
C -0.516 -3.324 0.810
F 0.615 2.402 1.926
H 2.611 -0.585 -1.233
H 1.314 -1.901 2.261
H 4.701 -2.924 -0.173
H -0.974 1.973 3.036
C 1.917 -0.261 -2.011
H -1.018 -3.483 -0.144
S -3.012 2.995 1.452
H 3.781 -1.734 1.811
C 0.962 -3.162 0.581
F 0.322 0.472 2.903
C -0.336 1.497 2.293
N 2.893 -3.712 -0.759
C -1.093 1.001 1.075
H -3.130 0.244 1.269
H -2.296 1.816 -0.504
H 1.353 -1.138 -2.331

Structure: CSC[C@@]1(C(F)F)C[C@H](OCc2cccnc2O)N[C@H]1[Si](C)(C)C